**Reaction energies (computed, isolated molecules, 298.15 K, machine-learned potential, ±0.7 kcal/mol)**

reaction: type | reaction enthalpy (kcal/mol) | Gibbs energy of reaction (kcal/mol)
- CCc1cc(Br)on1 + ClCl (chlorine) -> CC(Cl)c1cc(Br)on1 + Cl (hydrogen chloride): chlorination of a saturated carbon | -28.5 | -27.7
- CCc1cc(Br)on1 + ClCl (chlorine) -> CCc1noc(Br)c1Cl + Cl (hydrogen chloride): chlorination of the aromatic ring | -25.2 | -24.6
- CCc1cc(Br)on1 + Cl (hydrogen chloride) -> CCc1cc(Cl)on1 + Br (hydrogen bromide): exchange of bromine for chlorine | 0.8 | 0.8
- CCc1cc(Br)on1 + ClCl (chlorine) -> ClCCc1cc(Br)on1 + Cl (hydrogen chloride): chlorination of a saturated carbon | -27.9 | -27.1
- CCc1cc(Br)on1 + O[N+](=O)[O-] (nitric acid) -> CCc1noc(Br)c1[N+](=O)[O-] + O (water): nitration of the aromatic ring with nitric acid | -23.0 | -21.1
- CCc1cc(C(C)(C)C)no1 + ClCl (chlorine) -> CCc1onc(C(C)(C)C)c1Cl + Cl (hydrogen chloride): chlorination of the aromatic ring | -25.9 | -25.1
- CCc1cc(C(C)(C)C)no1 + C (methane) -> CC (ethane) + CCc1cc(C(C)C)no1: exchange of groups with methane | 4.8 | 3.3
- CCc1cc(C(C)(C)C)no1 + ClCl (chlorine) -> CC(C)(C)c1cc(CCCl)on1 + Cl (hydrogen chloride): chlorination of a saturated carbon | -27.9 | -27.0
- CCc1cc(C(C)(C)C)no1 + O[N+](=O)[O-] (nitric acid) -> CCc1onc(C(C)(C)C)c1[N+](=O)[O-] + O (water): nitration of the aromatic ring with nitric acid | -24.7 | -22.4
- CCc1cc(C(C)(C)C)no1 + ClCl (chlorine) -> CCc1cc(C(C)(C)CCl)no1 + Cl (hydrogen chloride): chlorination of a saturated carbon | -28.3 | -27.6
- CCc1cc(C(C)C)no1 + ClCl (chlorine) -> CCc1cc(C(C)(C)Cl)no1 + Cl (hydrogen chloride): chlorination of a saturated carbon | -31.0 | -29.9
- CCc1cc(C(C)C)no1 + O[N+](=O)[O-] (nitric acid) -> CCc1onc(C(C)C)c1[N+](=O)[O-] + O (water): nitration of the aromatic ring with nitric acid | -26.9 | -24.8
- CCc1cc(C(C)C)no1 + ClCl (chlorine) -> CCc1cc(C(C)CCl)no1 + Cl (hydrogen chloride): chlorination of a saturated carbon | -28.2 | -27.4
- CCc1cc(C(C)C)no1 + ClCl (chlorine) -> CCc1onc(C(C)C)c1Cl + Cl (hydrogen chloride): chlorination of the aromatic ring | -26.3 | -25.7
- CCc1cc(C(C)C)no1 + C (methane) -> CC (ethane) + Cc1cc(C(C)C)no1: exchange of groups with methane | 2.3 | 1.4
- CCc1cc(C(F)(F)F)on1 + ClCl (chlorine) -> CCc1noc(C(F)(F)F)c1Cl + Cl (hydrogen chloride): chlorination of the aromatic ring | -23.1 | -22.4
- CCc1cc(C(F)(F)F)on1 + C (methane) -> CCc1cc(C)on1 + FC(F)F (fluoroform): exchange of groups with methane | -2.4 | -4.3
- CCc1cc(C(F)(F)F)on1 + ClCl (chlorine) -> CC(Cl)c1cc(C(F)(F)F)on1 + Cl (hydrogen chloride): chlorination of a saturated carbon | -28.2 | -27.3
- CCc1cc(C(F)(F)F)on1 + O[N+](=O)[O-] (nitric acid) -> CCc1noc(C(F)(F)F)c1[N+](=O)[O-] + O (water): nitration of the aromatic ring with nitric acid | -19.6 | -17.4
- CCc1cc(C(F)(F)F)on1 + ClCl (chlorine) -> FC(F)(F)c1cc(CCCl)no1 + Cl (hydrogen chloride): chlorination of a saturated carbon | -27.8 | -27.0